# Bonds broken and formed (computed, isolated molecules, 298.15 K, bond dissociation enthalpies in kJ/mol, machine-learned potential, ±2 kJ/mol)

COC(=O)C1CC(F)OC1=O + S (hydrogen sulfide) → O=C1OC(F)CC1S + COC=O (methyl formate)
Broken: C-C in COC(=O)C1CC(F)OC1=O 362.7, S-H in S (hydrogen sulfide) 380.5
Formed: C-S in O=C1OC(F)CC1S 284.3, C-H in COC=O (methyl formate) 415.9
ΔH = 743.2 - 700.2 = 43.0 kJ/mol